Calculated bonds broken and formed (isolated molecules, 298.15 K, bond dissociation enthalpies in kJ/mol, machine-learned potential, ±2 kJ/mol):

OCc1cccc(F)c1 + OO -> OCO + Oc1cccc(F)c1: ΔH -254.9 kJ/mol
  broken: C-C in OCc1cccc(F)c1 414.9, O-O in OO 209.5
  formed: C-O in OCO 412.8, C-O in Oc1cccc(F)c1 466.5

CNc1cccc(C)c1 + F -> Cc1cccc(F)c1 + CN: ΔH 43.6 kJ/mol
  broken: C-N in CNc1cccc(C)c1 419.2, F-H in F 570.3
  formed: C-F in Cc1cccc(F)c1 529.6, N-H in CN 416.3